Conformers, computed (gas phase, atoms numbered as in the SMILES, hydrogens last, from a machine-learned potential, ±0.1 kcal/mol)

C[S@](=O)[C@H](Br)CCC(=O)O

conformer	shape	ΔE (kcal/mol)
1	C1-S2-C4-Br5 -71°; S2-C4-C6-C7 -68°; C4-C6-C7-C8 -50°; C6-C7-C8-O9 -87°; C7-C8-O10-H19 -2°; hydrogen bond O10-H···O3 1.75 Å	0.00
2	C1-S2-C4-Br5 -74°; S2-C4-C6-C7 179°; C4-C6-C7-C8 64°; C6-C7-C8-O9 -3°; C7-C8-O10-H19 180°	0.24
3	C1-S2-C4-Br5 -73°; S2-C4-C6-C7 -76°; C4-C6-C7-C8 -67°; C6-C7-C8-O9 5°; C7-C8-O10-H19 -179°	0.39
4	C1-S2-C4-Br5 -75°; S2-C4-C6-C7 58°; C4-C6-C7-C8 175°; C6-C7-C8-O9 -6°; C7-C8-O10-H19 179°	0.85

C[S@](=O)[C@@H](Br)CCC(=O)O

conformer	shape	ΔE (kcal/mol)
1	C1-S2-C4-Br5 56°; S2-C4-C6-C7 175°; C4-C6-C7-C8 -64°; C6-C7-C8-O9 0°; C7-C8-O10-H19 180°	0.00
2	C1-S2-C4-Br5 -76°; S2-C4-C6-C7 59°; C4-C6-C7-C8 59°; C6-C7-C8-O9 86°; C7-C8-O10-H19 2°; hydrogen bond O10-H···O3 1.76 Å	0.41
3	C1-S2-C4-Br5 -73°; S2-C4-C6-C7 162°; C4-C6-C7-C8 177°; C6-C7-C8-O9 -7°; C7-C8-O10-H19 179°	0.63
4	C1-S2-C4-Br5 -75°; S2-C4-C6-C7 58°; C4-C6-C7-C8 61°; C6-C7-C8-O9 5°; C7-C8-O10-H19 179°	0.74
5	C1-S2-C4-Br5 53°; S2-C4-C6-C7 58°; C4-C6-C7-C8 63°; C6-C7-C8-O9 -1°; C7-C8-O10-H19 -180°	0.81

C[S@](=O)[C@@H](Br)COc1ccccc1

conformer	shape	ΔE (kcal/mol)
1	C1-S2-C4-Br5 -72°; S2-C4-C6-O7 157°; C4-C6-O7-C8 -76°; C6-O7-C8-C9 -3°	0.00
2	C1-S2-C4-Br5 -67°; S2-C4-C6-O7 -77°; C4-C6-O7-C8 -175°; C6-O7-C8-C9 -8°	0.42
3	C1-S2-C4-Br5 56°; S2-C4-C6-O7 66°; C4-C6-O7-C8 -179°; C6-O7-C8-C9 1°	0.48
4	C1-S2-C4-Br5 58°; S2-C4-C6-O7 66°; C4-C6-O7-C8 77°; C6-O7-C8-C9 -176°	0.56
5	C1-S2-C4-Br5 -70°; S2-C4-C6-O7 162°; C4-C6-O7-C8 177°; C6-O7-C8-C9 -173°	0.80